# Computed tautomeric equilibria (gas phase, 298.15 K, machine-learned potential, ±4 kJ/mol)

| tautomer A | tautomer B | ΔH (A to B) (kJ/mol) | ΔG (A to B) (kJ/mol) | B at equilibrium (%) |
| --- | --- | --- | --- | --- |
| OB(O)NNc1sccc1NCc1cccc(COC2CCC2)c1 | OB(O)NN=C1SC=CC1NCc1cccc(COC2CCC2)c1 | 6.3 | 3.6 | 19 |